Enthalpies of isomers, computed (gas phase, 298.15 K, from a machine-learned potential, ±0.2 kcal/mol)

C8H9N5O2:

isomer: enthalpy above the lowest of these (kcal/mol)
- O/N=C\O[C@H](c1cc[nH]c1)n1cncn1: 0.0
- O/N=C/O[C@H](c1cc[nH]c1)n1cncn1: 1.2

C6H7F2NO3:

- O=C(CC(F)F)O/N=C/[C@H]1CO1: 0.0
- O=C(CC(F)F)O/N=C\[C@H]1CO1: 0.9

C15H16N4O2S2:

- O=C(O)c1nnnc2c1CC[C@H](CS[C@@H]1CCc3scnc31)C2: 0.0
- O=C(O)c1nnnc2c1CC[C@H](CS[C@H]1CCc3scnc31)C2: 0.2

C4H5FN2:

- FCc1cnc[nH]1: 0.0
- Nc1ccc(F)[nH]1: 7.0

C7H7F2NS:

- FC(F)[C@H]1N[C@H]1c1cccs1: 0.0
- FC(F)[C@H]1N[C@@H]1c1cccs1: 0.7

C5H9NO2S:

- COCCC(=O)/N=C\S: 0.0
- COCCC(=O)/N=C/S: 0.8

C16H29NO:

- CCO[C@H]1CCC[C@H]2CC[C@@]2(C[C@H]2CCCN2)C1: 0.0
- CCO[C@H]1CCC[C@@H]2CC[C@]2(C[C@H]2CCCN2)C1: 0.7
- CCO[C@H]1CCC[C@@H]2CC[C@]2(C[C@@H]2CCCN2)C1: 1.5
- CCO[C@H]1CCC[C@H]2CC[C@]2(C[C@@H]2CCCN2)C1: 4.3

C12H17N:

- CC(C)(C)[C@@H]1C=C[C@H](CC#N)C=C1: 0.0
- CC(C)(C)[C@@H]1C=C[C@@H](CC#N)C=C1: 0.2